Geometry, calculated (gas phase, Å, at the energy minimum):

29
C9H13BO6
O 1.3184 -0.2697 -2.7146
H 0.3138 1.7043 -1.3286
H -0.5439 2.6302 0.7938
B 1.6295 -0.5765 -1.4254
O 0.5308 1.3388 1.9702
O 2.1370 -1.8117 -1.1888
C 0.0551 0.1520 2.5998
C -0.8344 -0.5566 1.5777
H 2.0669 -0.1301 1.4212
O 1.1787 -1.4487 3.9684
H -0.2537 -1.2562 0.9797
C -2.1732 -0.7789 -3.1009
C -1.9093 -0.2504 -1.7658
C -1.3221 0.5960 0.6907
H -1.6506 -1.0958 2.0495
H -1.2356 -0.9539 -3.6261
H 2.3455 -1.9612 -0.2645
C -1.6778 0.1652 -0.6563
O 2.2463 -0.7613 2.1407
C 0.8395 1.5365 -0.3866
H -2.1875 1.0627 1.1643
H 0.9658 0.6103 -2.8361
C -0.1576 1.6096 0.7523
O 1.4847 0.2778 -0.3510
H 1.5901 2.3151 -0.2517
H -2.7067 -1.7250 -3.0346
H -0.4873 0.4110 3.5084
H -2.7783 -0.0861 -3.6823
C 1.2159 -0.7472 2.9966
SMILES: CC#C[C@H]1C[C@@H](C(=O)O)O[C@H]1COB(O)O